## Isomers (calculated, isolated molecules, 298.15 K)

### C10H20O2Si (±0.2 kcal/mol)

isomer	ΔH relative to the lowest isomer listed (kcal/mol)
CC(=O)[C@H]1OCCC[C@@H]1[Si](C)(C)C	0.0
CC(=O)[C@H]1OCCC[C@H]1[Si](C)(C)C	1.5

### C12H19N3O3 (±0.3 kcal/mol)

isomer	ΔH relative to the lowest isomer listed (kcal/mol)
C#CN[C@H]1O[C@H]([C@@H](N)C(N)=O)C[C@@]2(OC)CC[C@H]12	8.6
C#CN[C@H]1O[C@H]([C@@H](N)C(N)=O)C[C@]2(OC)CC[C@@H]12	5.7
C#CN[C@H]1O[C@H]([C@H](N)C(N)=O)C[C@@]2(OC)CC[C@@H]12	0.0
C#CN[C@H]1O[C@H]([C@@H](N)C(N)=O)C[C@@]2(OC)CC[C@@H]12	1.4

### C12H15BN4O5 (±0.3 kcal/mol)

isomer	ΔH relative to the lowest isomer listed (kcal/mol)
OCCOB(O)c1cc(Cc2cn[nH]c2)nc(O)c1/C=N\O	1.5
OCCOB(O)c1cc(Cc2cn[nH]c2)nc(O)c1/C=N/O	0.0

### C5H10N2O2 (±0.19 kcal/mol)

isomer	ΔH relative to the lowest isomer listed (kcal/mol)
CN(C)[C@H]1C[C@H]1[N+](=O)[O-]	3.2
CN(C)[C@H]1C[C@@H]1[N+](=O)[O-]	0.0

### C9H11NO (±0.2 kcal/mol)

isomer	ΔH relative to the lowest isomer listed (kcal/mol)
C/C(O)=C/c1ccc(N)cc1	0.0
C/C(O)=C\c1ccc(N)cc1	2.2

### C9H9FOS (±0.2 kcal/mol)

isomer	ΔH relative to the lowest isomer listed (kcal/mol)
C=C[C@H](S/C=C\F)c1ccco1	0.0
C=C[C@H](S/C=C/F)c1ccco1	0.1

### C7H10O2 (±0.19 kcal/mol)

isomer	ΔH relative to the lowest isomer listed (kcal/mol)
CC(=O)/C=C\CC(C)=O	0.6
CC(=O)/C=C/CC(C)=O	0.0

### C14H24N2OS (±0.8 kcal/mol)

isomer	ΔH relative to the lowest isomer listed (kcal/mol)
C(=C/[C@H]1CCN[C@H]2NCC[C@H]2S1)/C1CCOCC1	46.8
O=C(NC1CCCC1)[C@]12CSCC[C@@H]1CCCN2	0.0
C1CC[C@H](/N=N/[C@@H]2CCCC[C@H]3CCO[C@H]32)SC1	49.1